**Computed bond strengths (isolated molecules, 298.15 K, machine-learned potential, ±0.4 kcal/mol)**

O=CCPO

bond,radicals formed,bond dissociation enthalpy (kcal/mol)
C-C,[CH]=O + [CH2]PO,81.0
C-P,[CH2]C=O + O[PH],65.9
O-P,O=CC[PH] + [OH],95.8
C-H,O=[C]CPO + [H],88.1
C-H,O=C[CH]PO + [H],87.6
P-H,O=CC[P]O + [H],75.7
O-H,[O]PCC=O + [H],82.8

O=[N+]([O-])PCCCl

bond,radicals formed,bond dissociation enthalpy (kcal/mol)
C-P,O=[N+]([O-])[PH] + [CH2]CCl,75.3
C-C,[CH2]P[N+](=O)[O-] + [CH2]Cl,85.4
C-Cl,[CH2]CP[N+](=O)[O-] + [Cl],82.6
P-H,O=[N+]([O-])[P]CCCl + [H],81.4
C-H,O=[N+]([O-])P[CH]CCl + [H],97.3
C-H,O=[N+]([O-])PC[CH]Cl + [H],96.1
N-P,O=[N+][O-] + [PH]CCCl,46.6

O=[N+]([O-])PCCc1ccccc1

bond,radicals formed,bond dissociation enthalpy (kcal/mol)
C-P,O=[N+]([O-])[PH] + [CH2]Cc1ccccc1,77.9
C-C,[CH2]P[N+](=O)[O-] + [CH2]c1ccccc1,76.0
C-C,[CH2]CP[N+](=O)[O-] + [c]1ccccc1,102.3
P-H,O=[N+]([O-])[P]CCc1ccccc1 + [H],81.4
C-H,O=[N+]([O-])P[CH]Cc1ccccc1 + [H],96.8
C-H,O=[N+]([O-])PC[CH]c1ccccc1 + [H],87.7
C-H,O=[N+]([O-])PCCc1[c]cccc1 + [H],112.4
C-H,O=[N+]([O-])PCCc1c[c]ccc1 + [H],112.7
C-H,O=[N+]([O-])PCCc1cc[c]cc1 + [H],113.1
N-P,O=[N+][O-] + [PH]CCc1ccccc1,48.4

OB(O)CPS

bond,radicals formed,bond dissociation enthalpy (kcal/mol)
B-O,[OH] + O[B]CPS,149.8
C-B,O[B]O + [CH2]PS,102.2
C-P,[CH2]B(O)O + [PH]S,65.9
P-S,OB(O)C[PH] + [SH],70.2
O-H,[O]B(O)CPS + [H],114.2
C-H,OB(O)[CH]PS + [H],92.0
P-H,OB(O)C[P]S + [H],75.7
S-H,OB(O)CP[S] + [H],74.1

OCCCP

bond,radicals formed,bond dissociation enthalpy (kcal/mol)
C-O,[OH] + [CH2]CCP,94.3
C-C,[CH2]O + [CH2]CP,84.6
C-C,[CH2]CO + [CH2]P,85.5
C-P,[CH2]CCO + [PH2],70.9
O-H,[O]CCCP + [H],104.9
C-H,O[CH]CCP + [H],94.8
C-H,OC[CH]CP + [H],98.5
C-H,OCC[CH]P + [H],95.5
P-H,OCCC[PH] + [H],81.7

OCCP

bond,radicals formed,bond dissociation enthalpy (kcal/mol)
C-O,[OH] + [CH2]CP,92.5
C-C,[CH2]O + [CH2]P,82.7
C-P,[CH2]CO + [PH2],71.2
O-H,[O]CCP + [H],104.7
C-H,O[CH]CP + [H],93.8
C-H,OC[CH]P + [H],97.2
P-H,OCC[PH] + [H],82.0